Computed bonds broken and formed (gas phase, 298.15 K, bond dissociation enthalpies in kcal/mol, from a machine-learned potential, ±0.5 kcal/mol)

CS(=O)(=O)c1ccnc(N)c1 + chloromethane (CCl) → methane (C) + CS(=O)(=O)c1cc(N)nc(Cl)c1
Broken: H-C in CS(=O)(=O)c1ccnc(N)c1 108.0, C-Cl in chloromethane (CCl) 83.6
Formed: H-C in methane (C) 104.7, C-Cl in CS(=O)(=O)c1cc(N)nc(Cl)c1 92.9
ΔH = 191.6 - 197.6 = -6.0 kcal/mol

NCCN=CCC(N)=O + hydrogen ([H][H]) → formamide (NC=O) + CC=NCCN
Broken: C-C in NCCN=CCC(N)=O 78.6, H-H in hydrogen ([H][H]) 104.1
Formed: C-H in formamide (NC=O) 93.8, C-H in CC=NCCN 91.1
ΔH = 182.7 - 184.9 = -2.2 kcal/mol